Tautomeric equilibria (computed, gas phase, 298.15 K, from a machine-learned potential, ±0.3 kcal/mol)

tautomer A: tautomer B | ΔH (A to B) (kcal/mol) | ΔG (A to B) (kcal/mol)
CC(=O)OCO[SiH3]: C=C(O)OCO[SiH3] | 26.3 | 26.3
COC(=O)CO[SiH3]: COC(O)=CO[SiH3] | 26.0 | 25.8
CO[SiH2]C(C)=O: C=C(O)[SiH2]OC | 5.9 | 7.1